Calculated positions (Å) and forces (eV/Å, ±0.009), distorted molecules. Atoms in the order of the SMILES, hydrogens last

O=CC[C@H](CC(=O)O)c1ccc(Cl)cc1

Energy above the relaxed shape: 8.012 eV

atom x y z Fx Fy Fz
O1 2.285 -2.367 -1.769 4.518 -0.393 2.122
C2 1.362 -2.000 -2.381 -1.973 -3.979 -1.357
C3 0.285 -1.288 -1.887 -2.860 5.177 4.456
C4 0.700 -0.594 -0.353 1.327 5.591 -6.507
C5 0.607 -1.476 0.713 -0.091 -6.651 -1.932
C6 1.162 -0.968 1.891 -0.989 -1.878 6.000
O7 1.922 -0.102 2.074 1.820 1.990 -0.368
O8 0.627 -1.685 3.030 -0.202 -0.125 -1.912
C9 -0.167 0.694 -0.152 -4.303 -0.014 0.204
C10 0.237 2.115 0.185 18.593 -23.590 -6.156
C11 -0.508 2.913 0.403 -10.644 23.333 5.542
C12 -1.831 2.846 0.416 -5.574 -3.039 -1.097
Cl13 -2.926 4.137 0.629 0.155 0.724 0.288
C14 -2.486 1.579 0.075 3.801 2.401 0.905
C15 -1.676 0.494 -0.197 3.594 0.702 0.269
H16 1.071 -2.613 -3.205 0.168 -0.081 -2.183
H17 0.310 -0.372 -2.558 -1.317 -0.855 0.609
H18 -0.743 -1.836 -1.687 2.163 1.054 -1.260
H19 1.782 -0.147 -0.538 -1.879 -1.280 0.553
H20 -0.438 -1.844 0.782 0.737 0.052 0.595
H21 1.302 -2.480 0.304 -1.827 2.472 1.712
H22 1.058 -1.530 3.873 0.456 0.643 -0.343
H23 1.374 2.033 0.146 -1.501 1.270 0.370
H24 0.104 4.140 0.606 -2.357 -3.352 -0.393
H25 -3.507 1.500 0.112 -2.257 -0.016 -0.045
H26 -2.180 -0.443 -0.406 0.441 -0.156 -0.070

CC(C)[C@H](CO)C[S@@](C)=O

Energy above the relaxed shape: 7.052 eV

atom x y z Fx Fy Fz
C1 1.769 1.361 0.593 -7.067 10.095 -2.627
C2 0.425 0.983 1.182 7.594 -7.258 3.399
C3 0.984 0.637 2.732 -8.495 -5.061 -3.349
C4 -0.219 -0.295 0.673 4.126 1.532 -5.738
C5 0.866 -1.392 0.309 -1.826 -2.019 2.737
O6 1.558 -1.175 -0.853 -0.874 -0.678 -1.333
C7 -0.888 0.157 -0.726 -4.656 -4.531 6.872
S8 -1.936 -1.334 -1.458 4.455 3.502 -2.976
C9 -2.336 -0.133 -2.786 -16.776 -11.125 7.362
O10 -0.825 -2.022 -2.247 -0.579 -1.454 1.257
H11 1.501 1.798 -0.512 1.227 -1.099 2.105
H12 2.161 2.323 1.126 -0.572 -1.819 -0.752
H13 2.431 0.709 0.536 5.585 -5.988 -0.424
H14 -0.250 1.621 1.322 -4.984 5.892 0.634
H15 -0.083 0.274 3.286 2.857 0.819 -0.951
H16 1.610 -0.191 2.763 1.316 -1.211 -0.085
H17 1.271 1.418 3.185 2.455 5.738 3.228
H18 -0.909 -0.683 1.274 -2.871 -1.395 2.669
H19 0.304 -2.471 0.352 1.172 2.302 -0.443
H20 1.637 -1.509 1.064 -0.213 0.283 0.654
H21 0.947 -1.674 -1.421 0.558 0.454 -1.234
H22 -1.587 0.898 -0.428 -0.992 0.708 0.062
H23 -0.236 0.551 -1.310 4.145 1.697 -4.494
H24 -1.774 0.355 -3.197 11.928 8.561 -7.637
H25 -3.101 -0.793 -3.518 2.380 1.852 1.504
H26 -3.070 0.500 -2.255 0.109 0.205 -0.441

CN(/C=C\c1ccc([N+](=O)[O-])cc1)CCCO

Energy above the relaxed shape: 2.530 eV

atom x y z Fx Fy Fz
C1 -0.104 -1.743 -0.221 1.095 -4.684 1.408
N2 1.220 -1.147 -0.118 0.449 -0.758 0.452
C3 1.618 -0.361 -1.155 -5.885 3.503 0.184
C4 0.888 0.682 -1.710 0.780 -0.746 0.666
C5 -0.396 1.317 -1.276 1.600 -0.085 -4.760
C6 -0.874 1.252 -0.051 -2.569 2.346 3.967
C7 -2.103 2.031 0.335 2.289 -1.699 -2.457
C8 -2.773 2.624 -0.706 0.958 -0.595 -1.197
N9 -4.030 3.271 -0.457 -1.234 -0.921 4.741
O10 -4.691 3.752 -1.319 -0.417 0.815 -1.989
O11 -4.456 3.214 0.762 1.189 0.190 -2.372
C12 -2.304 2.561 -2.102 0.087 -0.387 6.025
C13 -1.122 2.031 -2.345 0.990 -1.908 2.246
C14 2.279 -2.111 0.181 -1.585 1.750 5.412
C15 2.080 -2.642 1.683 -1.557 -0.504 -0.749
C16 2.129 -1.614 2.832 0.797 0.070 -2.132
O17 0.973 -0.791 2.768 0.690 1.106 -1.774
H18 -0.769 -1.116 -0.695 -1.436 1.291 -0.603
H19 -0.017 -2.722 -0.880 -0.163 1.719 0.929
H20 -0.484 -2.185 0.805 0.680 1.482 -1.945
H21 2.540 -0.473 -1.468 4.426 -0.733 -1.657
H22 1.417 1.141 -2.541 -0.343 0.139 0.055
H23 -0.256 0.905 0.779 -0.403 -0.339 -0.343
H24 -2.440 2.003 1.331 -0.400 0.229 0.825
H25 -2.879 3.041 -2.732 -2.594 2.086 -3.455
H26 -0.853 1.987 -3.340 1.241 -0.182 -1.758
H27 3.223 -1.605 0.295 0.400 0.112 -0.932
H28 2.208 -2.944 -0.404 0.348 -2.075 -2.033
H29 2.830 -3.392 1.722 1.007 -0.684 0.682
H30 1.120 -3.223 1.773 0.747 0.625 -0.201
H31 3.117 -1.107 2.715 -0.718 0.494 0.066
H32 2.181 -2.036 3.803 -0.320 -0.725 0.742
H33 1.003 -0.395 1.830 -0.147 -0.931 1.957

S[C@H]1C[C@H]1Br

Energy above the relaxed shape: 0.239 eV

atom x y z Fx Fy Fz
S1 -0.169 0.752 -1.898 0.565 -0.179 0.507
C2 0.632 0.275 -0.344 -5.882 -0.147 0.016
C3 -0.190 0.695 0.903 0.793 -0.330 -0.392
C4 -0.083 -0.751 0.558 0.699 0.507 -0.251
Br5 -1.624 -1.736 0.035 0.116 0.072 -0.083
H6 0.080 -0.386 -2.556 -0.011 0.005 -0.039
H7 1.626 0.302 -0.312 3.749 0.109 0.173
H8 -1.154 1.158 0.749 0.119 0.066 -0.192
H9 0.381 1.065 1.741 -0.090 -0.061 0.121
H10 0.588 -1.373 1.126 -0.059 -0.042 0.141

CC(C)[C@H]1C[C@@H]1/C=C/C1CC1

Energy above the relaxed shape: 2.434 eV

atom x y z Fx Fy Fz
C1 1.832 -0.503 3.254 2.649 -3.791 -0.393
C2 2.046 -0.512 1.725 -0.469 2.289 -0.072
C3 2.393 -1.820 1.083 -0.558 -0.491 4.291
C4 0.777 0.065 1.109 -1.088 1.049 -1.209
C5 0.552 1.637 1.052 -2.768 -4.892 -2.625
C6 0.793 0.793 -0.273 1.482 0.230 2.439
C7 -0.251 0.506 -1.295 2.657 0.213 0.906
C8 -1.290 1.289 -1.408 -3.623 -1.227 -2.979
C9 -2.437 0.941 -2.520 4.066 -6.658 7.585
C10 -3.548 -0.050 -2.071 3.836 -1.257 2.499
C11 -2.537 -0.473 -3.048 -1.874 3.308 -3.154
H12 1.577 0.420 3.662 -0.403 1.565 0.482
H13 1.084 -1.275 3.510 0.117 0.493 -0.026
H14 2.826 -0.899 3.736 -1.736 0.881 -0.565
H15 2.870 0.201 1.477 -0.493 -0.258 0.259
H16 3.299 -2.206 1.514 0.561 -0.243 -0.127
H17 2.413 -1.753 0.089 0.456 0.381 -3.931
H18 1.616 -2.519 1.331 -0.456 -0.593 0.131
H19 -0.152 -0.576 1.236 1.123 0.933 0.055
H20 -0.484 1.919 1.167 0.059 0.196 0.225
H21 1.244 2.223 1.483 2.450 1.910 1.014
H22 1.830 0.899 -0.662 -0.826 -0.105 0.160
H23 0.117 -0.280 -1.963 -0.933 0.204 -0.072
H24 -1.500 2.073 -0.705 0.017 0.264 0.023
H25 -2.730 1.697 -2.980 -2.593 6.165 -4.442
H26 -4.455 0.183 -2.393 -3.797 0.711 -1.263
H27 -3.487 -0.614 -1.092 -0.043 1.227 -1.068
H28 -2.761 -0.484 -4.123 -0.443 -0.113 0.479
H29 -1.820 -1.144 -2.884 2.625 -2.392 1.381

C/C(=C/C(F)F)CCl

Energy above the relaxed shape: 0.811 eV

atom x y z Fx Fy Fz
C1 -0.991 1.031 -1.308 3.151 1.084 -1.017
C2 -0.237 0.228 -0.313 -0.943 -2.978 -0.319
C3 0.799 0.575 0.440 -1.099 3.147 -1.880
C4 1.469 -0.139 1.439 2.534 -5.346 1.216
F5 1.753 0.502 2.570 0.219 0.815 -0.221
F6 2.777 -0.589 0.842 -1.936 1.044 1.147
C7 -0.843 -1.202 -0.271 2.503 -0.400 0.586
Cl8 -2.304 -1.177 0.648 -1.333 -0.037 0.508
H9 -1.986 1.049 -1.036 -2.140 0.238 0.421
H10 -0.884 0.646 -2.338 -0.132 -0.214 0.553
H11 -0.545 2.033 -1.357 -0.510 -0.006 0.124
H12 1.154 1.590 0.263 0.147 -0.087 0.279
H13 1.036 -1.144 1.776 0.309 1.482 -0.796
H14 -0.183 -1.971 0.235 -0.555 1.070 -0.647
H15 -1.016 -1.574 -1.279 -0.217 0.189 0.048

CC(=O)CC[C@H](O)[C@H](O)C(N)=O

Energy above the relaxed shape: 0.520 eV

atom x y z Fx Fy Fz
C1 -0.286 -4.008 -0.264 -0.007 -0.016 0.003
C2 -0.146 -2.578 0.176 0.031 0.037 0.024
O3 0.572 -2.280 1.113 -0.027 -0.032 -0.028
C4 -0.941 -1.559 -0.602 0.022 0.004 -0.008
C5 -1.101 -0.177 0.023 -0.034 0.002 0.005
C6 0.147 0.697 0.012 0.176 0.176 -0.005
O7 1.026 0.403 1.087 -0.016 -0.076 0.011
C8 -0.240 2.172 0.147 0.190 0.641 -0.423
O9 -1.185 2.508 -0.834 -0.206 0.050 -0.153
C10 0.943 3.201 -0.073 1.136 -8.444 7.695
N11 2.003 2.930 0.802 -0.698 1.142 -1.154
O12 0.874 4.039 -0.820 -0.436 6.649 -5.843
H13 -1.264 -4.377 0.048 0.007 0.001 -0.005
H14 0.489 -4.617 0.191 -0.001 -0.002 0.008
H15 -0.243 -4.084 -1.349 -0.003 0.002 -0.006
H16 -0.465 -1.477 -1.586 -0.003 -0.006 0.016
H17 -1.921 -1.999 -0.799 -0.014 -0.004 -0.002
H18 -1.870 0.348 -0.541 -0.004 -0.002 0.002
H19 -1.449 -0.265 1.055 0.000 0.004 -0.002
H20 0.665 0.573 -0.948 0.003 -0.026 -0.006
H21 0.973 -0.550 1.259 -0.004 0.029 -0.012
H22 -0.657 2.313 1.151 0.098 0.080 -0.025
H23 -0.821 3.304 -1.256 -0.208 -0.126 -0.025
H24 2.076 2.050 1.288 -0.201 0.013 -0.224
H25 2.812 3.505 0.656 0.199 -0.098 0.158